## Computed bond strengths (gas phase, 298.15 K, some bonds left out, machine-learned potential, ±3 kJ/mol)

### NS(=O)(=O)C=Cc1ccnc(C(F)(F)F)n1

{"bond": "C-F", "radicals_formed": "NS(=O)(=O)C=Cc1ccnc([C](F)F)n1 + [F] (fluorine atom)", "bond_dissociation_enthalpy_kj_per_mol": 494}
{"bond": "C-H", "radicals_formed": "NS(=O)(=O)C=Cc1[c]cnc(C(F)(F)F)n1 + [H] (hydrogen atom)", "bond_dissociation_enthalpy_kj_per_mol": 482}
{"bond": "C-C", "radicals_formed": "[CH]=CS(N)(=O)=O + FC(F)(F)c1n[c]ccn1", "bond_dissociation_enthalpy_kj_per_mol": 477}
{"bond": "C-H", "radicals_formed": "NS(=O)(=O)[C]=Cc1ccnc(C(F)(F)F)n1 + [H] (hydrogen atom)", "bond_dissociation_enthalpy_kj_per_mol": 470}
{"bond": "C-H", "radicals_formed": "NS(=O)(=O)C=Cc1c[c]nc(C(F)(F)F)n1 + [H] (hydrogen atom)", "bond_dissociation_enthalpy_kj_per_mol": 453}
{"bond": "C-H", "radicals_formed": "NS(=O)(=O)C=[C]c1ccnc(C(F)(F)F)n1 + [H] (hydrogen atom)", "bond_dissociation_enthalpy_kj_per_mol": 452}
{"bond": "N-H", "radicals_formed": "[NH]S(=O)(=O)C=Cc1ccnc(C(F)(F)F)n1 + [H] (hydrogen atom)", "bond_dissociation_enthalpy_kj_per_mol": 447}
{"bond": "C-C", "radicals_formed": "NS(=O)(=O)C=Cc1ccn[c]n1 + F[C](F)F", "bond_dissociation_enthalpy_kj_per_mol": 432}
{"bond": "C-S", "radicals_formed": "N[S](=O)=O + [CH]=Cc1ccnc(C(F)(F)F)n1", "bond_dissociation_enthalpy_kj_per_mol": 348}
{"bond": "N-S", "radicals_formed": "[NH2] (amino radical) + O=[S](=O)C=Cc1ccnc(C(F)(F)F)n1", "bond_dissociation_enthalpy_kj_per_mol": 328}

### NS(=O)(=O)C=Cc1csnc1F

{"bond": "C-F", "radicals_formed": "NS(=O)(=O)C=Cc1[c]nsc1 + [F] (fluorine atom)", "bond_dissociation_enthalpy_kj_per_mol": 523}
{"bond": "C-C", "radicals_formed": "[CH]=CS(N)(=O)=O + Fc1[c]csn1", "bond_dissociation_enthalpy_kj_per_mol": 513}
{"bond": "C-H", "radicals_formed": "NS(=O)(=O)C=Cc1[c]snc1F + [H] (hydrogen atom)", "bond_dissociation_enthalpy_kj_per_mol": 492}
{"bond": "C-H", "radicals_formed": "NS(=O)(=O)[C]=Cc1csnc1F + [H] (hydrogen atom)", "bond_dissociation_enthalpy_kj_per_mol": 473}
{"bond": "N-H", "radicals_formed": "[NH]S(=O)(=O)C=Cc1csnc1F + [H] (hydrogen atom)", "bond_dissociation_enthalpy_kj_per_mol": 445}
{"bond": "C-H", "radicals_formed": "NS(=O)(=O)C=[C]c1csnc1F + [H] (hydrogen atom)", "bond_dissociation_enthalpy_kj_per_mol": 445}
{"bond": "C-S", "radicals_formed": "N[S](=O)=O + [CH]=Cc1csnc1F", "bond_dissociation_enthalpy_kj_per_mol": 353}
{"bond": "N-S", "radicals_formed": "[NH2] (amino radical) + O=[S](=O)C=Cc1csnc1F", "bond_dissociation_enthalpy_kj_per_mol": 326}

### NS(=O)(=O)CC(=O)Nc1ccn(C(F)F)c1

{"bond": "C-H", "radicals_formed": "NS(=O)(=O)CC(=O)Nc1[c]n(C(F)F)cc1 + [H] (hydrogen atom)", "bond_dissociation_enthalpy_kj_per_mol": 509}
{"bond": "C-H", "radicals_formed": "NS(=O)(=O)CC(=O)Nc1c[c]n(C(F)F)c1 + [H] (hydrogen atom)", "bond_dissociation_enthalpy_kj_per_mol": 509}
{"bond": "C-N", "radicals_formed": "[NH]C(=O)CS(N)(=O)=O + FC(F)n1c[c]cc1", "bond_dissociation_enthalpy_kj_per_mol": 507}
{"bond": "C-H", "radicals_formed": "NS(=O)(=O)CC(=O)Nc1[c]cn(C(F)F)c1 + [H] (hydrogen atom)", "bond_dissociation_enthalpy_kj_per_mol": 504}
{"bond": "C-F", "radicals_formed": "NS(=O)(=O)CC(=O)Nc1ccn([CH]F)c1 + [F] (fluorine atom)", "bond_dissociation_enthalpy_kj_per_mol": 495}
{"bond": "N-H", "radicals_formed": "[NH]S(=O)(=O)CC(=O)Nc1ccn(C(F)F)c1 + [H] (hydrogen atom)", "bond_dissociation_enthalpy_kj_per_mol": 450}
{"bond": "C-H", "radicals_formed": "NS(=O)(=O)CC(=O)Nc1ccn([C](F)F)c1 + [H] (hydrogen atom)", "bond_dissociation_enthalpy_kj_per_mol": 424}
{"bond": "C-H", "radicals_formed": "NS(=O)(=O)[CH]C(=O)Nc1ccn(C(F)F)c1 + [H] (hydrogen atom)", "bond_dissociation_enthalpy_kj_per_mol": 410}
{"bond": "N-H", "radicals_formed": "NS(=O)(=O)CC(=O)[N]c1ccn(C(F)F)c1 + [H] (hydrogen atom)", "bond_dissociation_enthalpy_kj_per_mol": 392}
{"bond": "C-C", "radicals_formed": "[CH2]S(N)(=O)=O + O=[C]Nc1ccn(C(F)F)c1", "bond_dissociation_enthalpy_kj_per_mol": 382}
{"bond": "C-N", "radicals_formed": "NS(=O)(=O)C[C]=O + [NH]c1ccn(C(F)F)c1", "bond_dissociation_enthalpy_kj_per_mol": 364}
{"bond": "C-N", "radicals_formed": "NS(=O)(=O)CC(=O)NC1=C[N]C=C1 + F[CH]F", "bond_dissociation_enthalpy_kj_per_mol": 348}
{"bond": "N-S", "radicals_formed": "[NH2] (amino radical) + O=C(C[S](=O)=O)Nc1ccn(C(F)F)c1", "bond_dissociation_enthalpy_kj_per_mol": 333}
{"bond": "C-S", "radicals_formed": "N[S](=O)=O + [CH2]C(=O)Nc1ccn(C(F)F)c1", "bond_dissociation_enthalpy_kj_per_mol": 296}

### NS(=O)(=O)CCC(=NO)c1onnc1F

{"bond": "C-F", "radicals_formed": "NS(=O)(=O)CCC(=NO)c1[c]nno1 + [F] (fluorine atom)", "bond_dissociation_enthalpy_kj_per_mol": 538}
{"bond": "N-H", "radicals_formed": "[NH]S(=O)(=O)CCC(=NO)c1onnc1F + [H] (hydrogen atom)", "bond_dissociation_enthalpy_kj_per_mol": 450}
{"bond": "C-H", "radicals_formed": "NS(=O)(=O)[CH]CC(=NO)c1onnc1F + [H] (hydrogen atom)", "bond_dissociation_enthalpy_kj_per_mol": 426}
{"bond": "C-C", "radicals_formed": "[CH2]CS(N)(=O)=O + ON=[C]c1onnc1F", "bond_dissociation_enthalpy_kj_per_mol": 412}
{"bond": "C-H", "radicals_formed": "NS(=O)(=O)C[CH]C(=NO)c1onnc1F + [H] (hydrogen atom)", "bond_dissociation_enthalpy_kj_per_mol": 375}
{"bond": "O-H", "radicals_formed": "NS(=O)(=O)CCC(=N[O])c1onnc1F + [H] (hydrogen atom)", "bond_dissociation_enthalpy_kj_per_mol": 357}
{"bond": "C-C", "radicals_formed": "[CH2]S(N)(=O)=O + [CH2]C(=NO)c1onnc1F", "bond_dissociation_enthalpy_kj_per_mol": 337}
{"bond": "N-S", "radicals_formed": "[NH2] (amino radical) + O=[S](=O)CCC(=NO)c1onnc1F", "bond_dissociation_enthalpy_kj_per_mol": 336}
{"bond": "C-S", "radicals_formed": "N[S](=O)=O + [CH2]CC(=NO)c1onnc1F", "bond_dissociation_enthalpy_kj_per_mol": 321}
{"bond": "N-O", "radicals_formed": "[N]=C(CCS(N)(=O)=O)c1onnc1F + [OH] (hydroxyl radical)", "bond_dissociation_enthalpy_kj_per_mol": 278}

### NS(=O)(=O)CCn1ccnc1Cl

{"bond": "C-H", "radicals_formed": "NS(=O)(=O)CCn1[c]cnc1Cl + [H] (hydrogen atom)", "bond_dissociation_enthalpy_kj_per_mol": 507}
{"bond": "C-H", "radicals_formed": "NS(=O)(=O)CCn1c[c]nc1Cl + [H] (hydrogen atom)", "bond_dissociation_enthalpy_kj_per_mol": 493}
{"bond": "N-H", "radicals_formed": "[NH]S(=O)(=O)CCn1ccnc1Cl + [H] (hydrogen atom)", "bond_dissociation_enthalpy_kj_per_mol": 455}
{"bond": "C-H", "radicals_formed": "NS(=O)(=O)[CH]Cn1ccnc1Cl + [H] (hydrogen atom)", "bond_dissociation_enthalpy_kj_per_mol": 427}
{"bond": "C-Cl", "radicals_formed": "NS(=O)(=O)CCn1[c]ncc1 + [Cl] (chlorine atom)", "bond_dissociation_enthalpy_kj_per_mol": 420}
{"bond": "C-H", "radicals_formed": "NS(=O)(=O)C[CH]n1ccnc1Cl + [H] (hydrogen atom)", "bond_dissociation_enthalpy_kj_per_mol": 402}
{"bond": "C-C", "radicals_formed": "[CH2]S(N)(=O)=O + [CH2]n1ccnc1Cl", "bond_dissociation_enthalpy_kj_per_mol": 370}
{"bond": "N-S", "radicals_formed": "[NH2] (amino radical) + O=[S](=O)CCn1ccnc1Cl", "bond_dissociation_enthalpy_kj_per_mol": 334}
{"bond": "C-N", "radicals_formed": "[CH2]CS(N)(=O)=O + ClC1=NC=C[N]1", "bond_dissociation_enthalpy_kj_per_mol": 329}
{"bond": "C-S", "radicals_formed": "N[S](=O)=O + [CH2]Cn1ccnc1Cl", "bond_dissociation_enthalpy_kj_per_mol": 322}

### NS(=O)(=O)COC1(S(=O)(=O)CC=Nc2nnno2)CC1

{"bond": "C-H", "radicals_formed": "NS(=O)(=O)COC1(S(=O)(=O)CC=Nc2nnno2)[CH]C1 + [H] (hydrogen atom)", "bond_dissociation_enthalpy_kj_per_mol": 464}
{"bond": "N-H", "radicals_formed": "[NH]S(=O)(=O)COC1(S(=O)(=O)CC=Nc2nnno2)CC1 + [H] (hydrogen atom)", "bond_dissociation_enthalpy_kj_per_mol": 457}
{"bond": "C-H", "radicals_formed": "NS(=O)(=O)COC1(S(=O)(=O)C[C]=Nc2nnno2)CC1 + [H] (hydrogen atom)", "bond_dissociation_enthalpy_kj_per_mol": 431}
{"bond": "C-C", "radicals_formed": "[CH2]S(=O)(=O)C1(OCS(N)(=O)=O)CC1 + [CH]=Nc1nnno1", "bond_dissociation_enthalpy_kj_per_mol": 414}
{"bond": "C-O", "radicals_formed": "NS(=O)(=O)C[O] + O=S(=O)(CC=Nc1nnno1)[C]1CC1", "bond_dissociation_enthalpy_kj_per_mol": 410}
{"bond": "C-H", "radicals_formed": "NS(=O)(=O)[CH]OC1(S(=O)(=O)CC=Nc2nnno2)CC1 + [H] (hydrogen atom)", "bond_dissociation_enthalpy_kj_per_mol": 405}
{"bond": "C-H", "radicals_formed": "NS(=O)(=O)COC1(S(=O)(=O)[CH]C=Nc2nnno2)CC1 + [H] (hydrogen atom)", "bond_dissociation_enthalpy_kj_per_mol": 385}
{"bond": "C-S", "radicals_formed": "NS(=O)(=O)CO[C]1CC1 + O=[S](=O)CC=Nc1nnno1", "bond_dissociation_enthalpy_kj_per_mol": 342}
{"bond": "N-S", "radicals_formed": "[NH2] (amino radical) + O=[S](=O)COC1(S(=O)(=O)CC=Nc2nnno2)CC1", "bond_dissociation_enthalpy_kj_per_mol": 334}
{"bond": "C-O", "radicals_formed": "[CH2]S(N)(=O)=O + [O]C1(S(=O)(=O)CC=Nc2nnno2)CC1", "bond_dissociation_enthalpy_kj_per_mol": 321}
{"bond": "C-S", "radicals_formed": "N[S](=O)=O + [CH2]OC1(S(=O)(=O)CC=Nc2nnno2)CC1", "bond_dissociation_enthalpy_kj_per_mol": 303}
{"bond": "C-S", "radicals_formed": "NS(=O)(=O)COC1([S](=O)=O)CC1 + [CH2]C=Nc1nnno1", "bond_dissociation_enthalpy_kj_per_mol": 245}

### NS(=O)(=O)COc1ccon1

{"bond": "C-H", "radicals_formed": "NS(=O)(=O)COc1[c]con1 + [H] (hydrogen atom)", "bond_dissociation_enthalpy_kj_per_mol": 516}
{"bond": "C-H", "radicals_formed": "NS(=O)(=O)COc1c[c]on1 + [H] (hydrogen atom)", "bond_dissociation_enthalpy_kj_per_mol": 499}
{"bond": "N-H", "radicals_formed": "[NH]S(=O)(=O)COc1ccon1 + [H] (hydrogen atom)", "bond_dissociation_enthalpy_kj_per_mol": 451}
{"bond": "C-O", "radicals_formed": "NS(=O)(=O)C[O] + [c]1ccon1", "bond_dissociation_enthalpy_kj_per_mol": 449}
{"bond": "C-H", "radicals_formed": "NS(=O)(=O)[CH]Oc1ccon1 + [H] (hydrogen atom)", "bond_dissociation_enthalpy_kj_per_mol": 416}
{"bond": "N-S", "radicals_formed": "[NH2] (amino radical) + O=[S](=O)COc1ccon1", "bond_dissociation_enthalpy_kj_per_mol": 324}
{"bond": "C-O", "radicals_formed": "[CH2]S(N)(=O)=O + [O]c1ccon1", "bond_dissociation_enthalpy_kj_per_mol": 296}
{"bond": "C-S", "radicals_formed": "N[S](=O)=O + [CH2]Oc1ccon1", "bond_dissociation_enthalpy_kj_per_mol": 293}

### NS(=O)(=O)CS(=O)(=O)c1ccncc1C(=O)O

{"bond": "C-H", "radicals_formed": "NS(=O)(=O)CS(=O)(=O)c1[c]cncc1C(=O)O + [H] (hydrogen atom)", "bond_dissociation_enthalpy_kj_per_mol": 485}
{"bond": "O-H", "radicals_formed": "NS(=O)(=O)CS(=O)(=O)c1ccncc1C([O])=O + [H] (hydrogen atom)", "bond_dissociation_enthalpy_kj_per_mol": 463}
{"bond": "C-H", "radicals_formed": "NS(=O)(=O)CS(=O)(=O)c1ccn[c]c1C(=O)O + [H] (hydrogen atom)", "bond_dissociation_enthalpy_kj_per_mol": 455}
{"bond": "N-H", "radicals_formed": "[NH]S(=O)(=O)CS(=O)(=O)c1ccncc1C(=O)O + [H] (hydrogen atom)", "bond_dissociation_enthalpy_kj_per_mol": 454}
{"bond": "C-H", "radicals_formed": "NS(=O)(=O)CS(=O)(=O)c1c[c]ncc1C(=O)O + [H] (hydrogen atom)", "bond_dissociation_enthalpy_kj_per_mol": 454}
{"bond": "C-O", "radicals_formed": "NS(=O)(=O)CS(=O)(=O)c1ccncc1[C]=O + [OH] (hydroxyl radical)", "bond_dissociation_enthalpy_kj_per_mol": 452}
{"bond": "C-C", "radicals_formed": "NS(=O)(=O)CS(=O)(=O)c1[c]cncc1 + O=[C]O", "bond_dissociation_enthalpy_kj_per_mol": 432}
{"bond": "C-H", "radicals_formed": "NS(=O)(=O)[CH]S(=O)(=O)c1ccncc1C(=O)O + [H] (hydrogen atom)", "bond_dissociation_enthalpy_kj_per_mol": 424}
{"bond": "N-S", "radicals_formed": "[NH2] (amino radical) + O=C(O)c1cnccc1S(=O)(=O)C[S](=O)=O", "bond_dissociation_enthalpy_kj_per_mol": 336}
{"bond": "C-S", "radicals_formed": "NS(=O)(=O)C[S](=O)=O + O=C(O)c1[c]ccnc1", "bond_dissociation_enthalpy_kj_per_mol": 329}
{"bond": "C-S", "radicals_formed": "N[S](=O)=O + [CH2]S(=O)(=O)c1ccncc1C(=O)O", "bond_dissociation_enthalpy_kj_per_mol": 305}
{"bond": "C-S", "radicals_formed": "[CH2]S(N)(=O)=O + O=C(O)c1cnccc1[S](=O)=O", "bond_dissociation_enthalpy_kj_per_mol": 297}